Enthalpies of isomers, computed (isolated molecules, 298.15 K)

C11H18N2O2Si (±3 kJ/mol):

isomer: ΔH relative to the lowest isomer listed (kJ/mol)
CC[C@@H](Oc1cc(C#CN)on1)[Si](C)(C)C: 465.8
COc1ccc(NC(=O)N[Si](C)(C)C)cc1: 0.0
COc1nc(C)cc([Si](C)(C)CC(C)=O)n1: 114.6
C[Si](C)(C)[C@@H](Nc1ccc(N)cc1)C(=O)O: 57.9
C[Si](C)(C)CNc1cc(NO)ccc1C=O: 266.6

C10H10OS (±2 kJ/mol):

COc1ccc(CC#CS)cc1: 141.8
Cc1ccc(CC(S)=C=O)cc1: 0.0
CC(=O)CC=C=Cc1cccs1: 91.8
C1=C(c2cccs2)C[C@@H]1[C@@H]1CO1: 186.8
C#Cc1cccc(C[S@@](C)=O)c1: 144.4
CC#Cc1ccc([S@@](C)=O)cc1: 138.2

C11H18N6O3S (±1.3 kJ/mol):

NC[C@@H]1N[C@@H]2C[C@@H](C(N)=O)CC[C@@]2(Sc2nc(O)n[nH]2)O1: 24.2
NC[C@@H]1N[C@H]2C[C@@H](C(N)=O)CC[C@@]2(Sc2nc(O)n[nH]2)O1: 0.0
NC[C@@H]1N[C@H]2C[C@@H](C(N)=O)CC[C@]2(Sc2nc(O)n[nH]2)O1: 30.8
NC[C@@H]1N[C@@H]2C[C@@H](C(N)=O)CC[C@]2(Sc2nc(O)n[nH]2)O1: 11.7

C12H16F3NSi (±1.1 kJ/mol):

C[Si](C)(C)C/N=C/c1ccc(C(F)(F)F)cc1: 0.0
C[Si](C)(C)C/N=C\c1ccc(C(F)(F)F)cc1: 25.7